**Reaction enthalpies from bond strengths, computed (gas phase, 298.15 K, bond dissociation enthalpies in kJ/mol, machine-learned potential, ±2 kJ/mol)**

COCC(=O)NCSC + Br (hydrogen bromide) -> CSCNC(=O)CBr + CO (methanol)
Broken: C-O in COCC(=O)NCSC 347, Br-H in Br (hydrogen bromide) 365
Formed: C-Br in CSCNC(=O)CBr 276, O-H in CO (methanol) 438
ΔH = 712 - 714 = -2 kJ/mol

COCNC(=O)CC(C)=O + N (ammonia) -> COCNC(=O)C(N)C(C)=O + [H][H] (hydrogen)
Broken: C-H in COCNC(=O)CC(C)=O 381, N-H in N (ammonia) 449
Formed: C-N in COCNC(=O)C(N)C(C)=O 335, H-H in [H][H] (hydrogen) 435
ΔH = 830 - 770 = 60 kJ/mol